Deprotonation enthalpies of C#Cc1cccc(C=CCC(C)=O)c1, calculated (gas phase, 298.15 K, ±2 kJ/mol)

ion formed,atom,deprotonation enthalpy (kJ/mol)
C#Cc1cccc(C=C[CH-]C(C)=O)c1,C,1427
C#Cc1cccc(C=CCC([CH2-])=O)c1,C,1502
[C-]#Cc1cccc(C=CCC(C)=O)c1,C,1538